Reaction enthalpies from bond strengths, computed (gas phase, 298.15 K, bond dissociation enthalpies in kJ/mol, machine-learned potential, ±2 kJ/mol)

CN(CC(C)(C)C)C(=O)CF + hydrogen chloride, Cl → CN(C(=O)CF)C(Cl)C(C)(C)C + hydrogen, [H][H]: ΔH 59.3 kJ/mol
  broken: C-H in CN(CC(C)(C)C)C(=O)CF 405.2, Cl-H in hydrogen chloride, Cl 431.1
  formed: C-Cl in CN(C(=O)CF)C(Cl)C(C)(C)C 341.6, H-H in hydrogen, [H][H] 435.4